**Calculated bond dissociation enthalpies (gas phase, 298.15 K, machine-learned potential, ±2 kJ/mol)**

**CC(=O)CC(F)F**

bond: radicals formed | bond dissociation enthalpy (kJ/mol)
C-F: CC(=O)C[CH]F + [F] | 505.1
C-H: CC(=O)C[C](F)F + [H] | 426.7
C-H: [CH2]C(=O)CC(F)F + [H] | 402.6
C-H: CC(=O)[CH]C(F)F + [H] | 402.0
C-C: [CH2]C(C)=O + F[CH]F | 371.7
C-C: [CH3] + O=[C]CC(F)F | 360.1
C-C: C[C]=O + [CH2]C(F)F | 353.5

**CC(=O)CCC(=O)CCF**

C-F: [CH2]CC(=O)CCC(C)=O + [F] | 470.2
C-H: CC(=O)CCC(=O)C[CH]F + [H] | 419.2
C-H: [CH2]C(=O)CCC(=O)CCF + [H] | 404.0
C-H: CC(=O)[CH]CC(=O)CCF + [H] | 394.4
C-H: CC(=O)CCC(=O)[CH]CF + [H] | 393.2
C-H: CC(=O)C[CH]C(=O)CCF + [H] | 392.7
C-C: [CH2]CC(C)=O + O=[C]CCF | 363.8
C-C: [CH3] + O=[C]CCC(=O)CCF | 361.3
C-C: [CH2]C(=O)CCC(C)=O + [CH2]F | 361.2
C-C: C[C]=O + [CH2]CC(=O)CCF | 359.3
C-C: CC(=O)CC[C]=O + [CH2]CF | 359.2
C-C: [CH2]C(C)=O + [CH2]C(=O)CCF | 338.2

**CC(=O)CCC(=O)Cc1ccc(F)cc1**

C-F: CC(=O)CCC(=O)Cc1cc[c]cc1 + [F] | 529.3
C-H: CC(=O)CCC(=O)Cc1c[c]c(F)cc1 + [H] | 481.7
C-H: CC(=O)CCC(=O)Cc1[c]cc(F)cc1 + [H] | 473.2
C-C: [CH2]C(=O)CCC(C)=O + Fc1cc[c]cc1 | 410.1
C-H: [CH2]C(=O)CCC(=O)Cc1ccc(F)cc1 + [H] | 403.9
C-H: CC(=O)C[CH]C(=O)Cc1ccc(F)cc1 + [H] | 393.7
C-H: CC(=O)[CH]CC(=O)Cc1ccc(F)cc1 + [H] | 387.9
C-C: [CH2]CC(C)=O + O=[C]Cc1ccc(F)cc1 | 362.7
C-C: [CH3] + O=[C]CCC(=O)Cc1ccc(F)cc1 | 360.1
C-C: C[C]=O + [CH2]CC(=O)Cc1ccc(F)cc1 | 359.0
C-H: CC(=O)CCC(=O)[CH]c1ccc(F)cc1 + [H] | 354.6
C-C: [CH2]C(C)=O + [CH2]C(=O)Cc1ccc(F)cc1 | 339.1
C-C: CC(=O)CC[C]=O + [CH2]c1ccc(F)cc1 | 306.3